Conformers of NCc1cc(Br)[nH]n1, calculated (gas phase, atoms numbered as in the SMILES, hydrogens last, ±0.4 kJ/mol):

conformer: shape, ΔE (kJ/mol)
1: H9-N1-C2-C3 -66°; N1-C2-C3-C4 -42°, 0.0
2: H9-N1-C2-C3 60°; N1-C2-C3-C4 -147°, 1.1